Bonds broken and formed, calculated (gas phase, 298.15 K, bond dissociation enthalpies in kcal/mol, ±0.6 kcal/mol)

CC(=O)N1CCC(N)CC1 + hydrogen chloride (Cl) -> acetyl chloride (CC(=O)Cl) + NC1CCNCC1; broken C-N in CC(=O)N1CCC(N)CC1 91.7, Cl-H in hydrogen chloride (Cl) 103.0; formed C-Cl in acetyl chloride (CC(=O)Cl) 84.2, N-H in NC1CCNCC1 95.1; ΔH 194.7 - 179.3 = 15.4 kcal/mol

CN(C)COC(=N)Cc1ccco1 + hydrogen ([H][H]) -> furan (c1ccoc1) + CC(=N)OCN(C)C; broken C-C in CN(C)COC(=N)Cc1ccco1 106.3, H-H in hydrogen ([H][H]) 104.1; formed C-H in furan (c1ccoc1) 119.9, C-H in CC(=N)OCN(C)C 96.2; ΔH 210.4 - 216.1 = -5.7 kcal/mol

CC(=O)N1CCOC(C(F)(F)F)C1 + water (O) -> ON1CCOC(C(F)(F)F)C1 + acetaldehyde (CC=O); broken N-C in CC(=O)N1CCOC(C(F)(F)F)C1 90.6, O-H in water (O) 118.6; formed N-O in ON1CCOC(C(F)(F)F)C1 62.4, C-H in acetaldehyde (CC=O) 89.1; ΔH 209.2 - 151.5 = 57.7 kcal/mol